# Bond dissociation enthalpy by substituent, calculated (gas phase, 298.15 K, machine-learned potential, ±2 kJ/mol)

substituent	molecule	product	bond dissociation enthalpy (kJ/mol)
hydroxy	CC(CCO)OP(=O)(O)O	[CH2]C(CCO)OP(=O)(O)O + [H]	432
methylsulfonyl	CC(CCS(C)(=O)=O)OP(=O)(O)O	[CH2]C(CCS(C)(=O)=O)OP(=O)(O)O + [H]	434
benzyl	CC(CCCc1ccccc1)OP(=O)(O)O	[CH2]C(CCCc1ccccc1)OP(=O)(O)O + [H]	430
H	CCC(C)OP(=O)(O)O	[CH2]C(CC)OP(=O)(O)O + [H]	432
fluoro	CC(CCF)OP(=O)(O)O	[CH2]C(CCF)OP(=O)(O)O + [H]	432
hydroxymethyl	CC(CCCO)OP(=O)(O)O	[CH2]C(CCCO)OP(=O)(O)O + [H]	433
cyano	CC(CCC#N)OP(=O)(O)O	[CH2]C(CCC#N)OP(=O)(O)O + [H]	435
cyclopropyl	CC(CCC1CC1)OP(=O)(O)O	[CH2]C(CCC1CC1)OP(=O)(O)O + [H]	432

substituent	molecule	product	bond dissociation enthalpy (kJ/mol)
methoxycarbonyl	COCC(=O)NCC(=O)OC	[CH2]OC + COC(=O)CN[C]=O	358
cyano	COCC(=O)NCC#N	[CH2]OC + N#CCN[C]=O	364
fluoro	COCC(=O)NCF	[CH2]OC + O=[C]NCF	360
tert-butyl	COCC(=O)NCC(C)(C)C	[CH2]OC + CC(C)(C)CN[C]=O	357
acetamido	COCC(=O)NCNC(C)=O	[CH2]OC + CC(=O)NCN[C]=O	359
hydroxymethyl	COCC(=O)NCCO	[CH2]OC + O=[C]NCCO	362
dimethylamino	COCC(=O)NCN(C)C	[CH2]OC + CN(C)CN[C]=O	355
isopropyl	COCC(=O)NCC(C)C	[CH2]OC + CC(C)CN[C]=O	357
acetyl	COCC(=O)NCC(C)=O	[CH2]OC + CC(=O)CN[C]=O	358
trifluoromethyl	COCC(=O)NCC(F)(F)F	[CH2]OC + O=[C]NCC(F)(F)F	363
aminomethyl	COCC(=O)NCCN	[CH2]OC + NCCN[C]=O	352
bromo	COCC(=O)NCBr	[CH2]OC + O=[C]NCBr	364
vinyl	C=CCNC(=O)COC	C=CCN[C]=O + [CH2]OC	357
methyl	CCNC(=O)COC	CCN[C]=O + [CH2]OC	357
ethyl	CCCNC(=O)COC	CCCN[C]=O + [CH2]OC	357
carboxy	COCC(=O)NCC(=O)O	[CH2]OC + O=[C]NCC(=O)O	358
chloro	COCC(=O)NCCl	[CH2]OC + O=[C]NCCl	363
ethynyl	C#CCNC(=O)COC	C#CCN[C]=O + [CH2]OC	358
cyclopropyl	COCC(=O)NCC1CC1	[CH2]OC + O=[C]NCC1CC1	357
nitro	COCC(=O)NC[N+](=O)[O-]	[CH2]OC + O=[C]NC[N+](=O)[O-]	369
methylthio	COCC(=O)NCSC	[CH2]OC + CSCN[C]=O	358
benzyl	COCC(=O)NCCc1ccccc1	[CH2]OC + O=[C]NCCc1ccccc1	357
formyl	COCC(=O)NCC=O	[CH2]OC + O=[C]NCC=O	359
acetoxy	COCC(=O)NCOC(C)=O	[CH2]OC + CC(=O)OCN[C]=O	358
methylsulfonyl	COCC(=O)NCS(C)(=O)=O	[CH2]OC + CS(=O)(=O)CN[C]=O	365
H	CNC(=O)COC	CN[C]=O + [CH2]OC	357
methoxy	COCNC(=O)COC	COCN[C]=O + [CH2]OC	356
hydroxy	COCC(=O)NCO	[CH2]OC + O=[C]NCO	362
mercapto	COCC(=O)NCS	[CH2]OC + O=[C]NCS	362
amino	COCC(=O)NCN	[CH2]OC + NCN[C]=O	357
phenyl	COCC(=O)NCc1ccccc1	[CH2]OC + O=[C]NCc1ccccc1	358
carbamoyl	COCC(=O)NCC(N)=O	[CH2]OC + NC(=O)CN[C]=O	363

substituent	molecule	product	bond dissociation enthalpy (kJ/mol)
fluoromethyl	COC(=O)C(N)CCF	COC(=O)[C](N)CCF + [H]	330
ethynyl	C#CCC(N)C(=O)OC	C#CC[C](N)C(=O)OC + [H]	334
amino	COC(=O)C(N)CN	COC(=O)[C](N)CN + [H]	332
difluoromethyl	COC(=O)C(N)CC(F)F	COC(=O)[C](N)CC(F)F + [H]	331
4-chlorophenyl	COC(=O)C(N)Cc1ccc(Cl)cc1	COC(=O)[C](N)Cc1ccc(Cl)cc1 + [H]	335
H	COC(=O)C(C)N	COC(=O)[C](C)N + [H]	331